Computed bonds broken and formed (isolated molecules, 298.15 K, bond dissociation enthalpies in kJ/mol, machine-learned potential, ±3 kJ/mol):

Clc1ccc(C=C=CCC2CC2)cc1 + water, O -> hydroxycyclopropane, OC1CC1 + CC=C=Cc1ccc(Cl)cc1
Broken: C-C in Clc1ccc(C=C=CCC2CC2)cc1 362.8, O-H in water, O 496.4
Formed: C-O in hydroxycyclopropane, OC1CC1 429.6, C-H in CC=C=Cc1ccc(Cl)cc1 373.4
ΔH = 859.2 - 803.0 = 56.2 kJ/mol